Computed conformers (isolated molecules, atoms numbered as in the SMILES, hydrogens last, ±0.4 kJ/mol)

**C=C[C@@H](C)C[C@@H](C=C)c1ccc(OC)cc1**

conformer,shape,energy above the lowest (kJ/mol)
1,C1-C2-C3-C4 118°; C2-C3-C5-C6 64°; C3-C5-C6-C7 66°; C5-C6-C7-C8 -117°; C5-C6-C9-C10 130°,0.00
2,C1-C2-C3-C4 119°; C2-C3-C5-C6 174°; C3-C5-C6-C7 178°; C5-C6-C7-C8 3°; C5-C6-C9-C10 -67°,0.71
3,C1-C2-C3-C4 120°; C2-C3-C5-C6 178°; C3-C5-C6-C7 -178°; C5-C6-C7-C8 -114°; C5-C6-C9-C10 127°,0.87
4,C1-C2-C3-C4 120°; C2-C3-C5-C6 178°; C3-C5-C6-C7 178°; C5-C6-C7-C8 127°; C5-C6-C9-C10 -49°,0.97
5,C1-C2-C3-C4 -5°; C2-C3-C5-C6 172°; C3-C5-C6-C7 -180°; C5-C6-C7-C8 -114°; C5-C6-C9-C10 -57°,1.68

**C=C[C@@H](C)C[C@@H](Cl)C=C**

conformer,shape,energy above the lowest (kJ/mol)
1,C1-C2-C3-C4 123°; C2-C3-C5-C6 61°; C3-C5-C6-Cl7 63°; C5-C6-C8-C9 120°,0.00
2,C1-C2-C3-C4 123°; C2-C3-C5-C6 60°; C3-C5-C6-Cl7 63°; C5-C6-C8-C9 0°,3.15
3,C1-C2-C3-C4 119°; C2-C3-C5-C6 177°; C3-C5-C6-Cl7 178°; C5-C6-C8-C9 123°,5.07
4,C1-C2-C3-C4 -9°; C2-C3-C5-C6 53°; C3-C5-C6-Cl7 57°; C5-C6-C8-C9 120°,5.09
5,C1-C2-C3-C4 -11°; C2-C3-C5-C6 53°; C3-C5-C6-Cl7 57°; C5-C6-C8-C9 4°,8.60